Reaction thermochemistry (calculated, gas phase, 298.15 K, from a machine-learned potential, ±3 kJ/mol)

| reaction | ΔH (kJ/mol) |
| --- | --- |
| C=CC(N=C=O)c1ccc(C(F)(F)F)cc1 + hydrogen bromide (Br) ⇌ O=C=NC(CCBr)c1ccc(C(F)(F)F)cc1 | -77.9 |
| C=CC(N=C=O)c1ccc(C(F)(F)F)cc1 + nitric acid (O[N+](=O)[O-]) ⇌ C=CC(N=C=O)c1ccc(C(F)(F)F)cc1[N+](=O)[O-] + water (O) | -107.7 |
| C=CC(N=C=O)c1ccc(N)cc1 + hydrogen bromide (Br) ⇌ CC(Br)C(N=C=O)c1ccc(N)cc1 | -84.6 |
| C=CC(N=C=O)c1ccc(N)cc1 + nitric acid (O[N+](=O)[O-]) ⇌ C=CC(N=C=O)c1ccc(N)c([N+](=O)[O-])c1 + water (O) | -133.4 |
| C=CC(N=C=O)c1ccc(OC)cc1 + hydrogen chloride (Cl) ⇌ COc1ccc(C(CCCl)N=C=O)cc1 | -68.7 |
| C=CC(N=C=O)c1ccc(OC)cc1 + nitric acid (O[N+](=O)[O-]) ⇌ C=CC(N=C=O)c1ccc(OC)c([N+](=O)[O-])c1 + water (O) | -100.9 |
| C=CC(N=C=O)c1ccc([N+](=O)[O-])cc1 + 3 hydrogen ([H][H]) ⇌ C=CC(N=C=O)c1ccc(N)cc1 + 2 water (O) | -461.5 |
| C=CC(N=C=O)c1ccc([N+](=O)[O-])cc1 + 1,3-butadiene (C=CC=C) ⇌ O=C=NC(c1ccc([N+](=O)[O-])cc1)C1CC=CCC1 | -174.5 |
| C=CC(N=C=O)c1ccco1 + water (O) ⇌ O=C=NC(CCO)c1ccco1 | -46.0 |
| C=CC(N=C=O)c1ccco1 + water (O) ⇌ CC(O)C(N=C=O)c1ccco1 | -60.3 |
| C=CC(N=C=O)c1cccs1 + chlorine (ClCl) ⇌ C=CC(N=C=O)c1ccc(Cl)s1 + hydrogen chloride (Cl) | -106.5 |
| C=CC(N=C=O)c1cccs1 + bromine (BrBr) ⇌ O=C=NC(c1cccs1)C(Br)CBr | -122.3 |
| C#CC(C=C)OC#N + bromine (BrBr) ⇌ C#CC(OC#N)C(Br)CBr | -112.5 |
| C#CC(C=C)OC#N + hydrogen ([H][H]) ⇌ C=CC(C=C)OC#N | -188.2 |
| C=CC(C#CC)OC#N + hydrogen ([H][H]) ⇌ C=CC(C=CC)OC#N | -176.9 |
| C=CC(C#CC)OC#N + 1,3-butadiene (C=CC=C) ⇌ CC#CC(OC#N)C1CC=CCC1 | -175.6 |
| C=CC(C#N)OC#N + 1,3-butadiene (C=CC=C) ⇌ N#COC(C#N)C1CC=CCC1 | -178.9 |
| C=CC(C#N)OC#N + bromine (BrBr) ⇌ N#COC(C#N)C(Br)CBr | -106.6 |
| C=CC(C)OC#N + hydrogen chloride (Cl) ⇌ CC(Cl)C(C)OC#N | -69.2 |
| C=CC(C)OC#N + hydrogen bromide (Br) ⇌ CC(Br)C(C)OC#N | -77.1 |
| C=CC(C=C)OC#N + hydrogen bromide (Br) ⇌ C=CC(OC#N)C(C)Br | -77.3 |
| C=CC(C=C)OC#N + hydrogen ([H][H]) ⇌ C=CC(CC)OC#N | -135.4 |
| C=CC(C=O)OC#N + hydrogen ([H][H]) ⇌ C=CC(CO)OC#N | -98.1 |
| C=CC(C=O)OC#N + hydroxylamine (NO) ⇌ C=CC(C=NO)OC#N + water (O) | -61.9 |